## Bond strengths (calculated, isolated molecules, 298.15 K, from a machine-learned potential, ±0.5 kcal/mol)

### CC(C)(C)C1CCCOC1NO

bond	radicals formed	bond dissociation enthalpy (kcal/mol)
C-H	[CH2]C(C)(C)C1CCCOC1NO + hydrogen atom ([H])	101.8
C-H	CC(C)(C)C1C[CH]COC1NO + hydrogen atom ([H])	100.0
C-H	CC(C)(C)C1[CH]CCOC1NO + hydrogen atom ([H])	98.7
C-H	CC(C)(C)[C]1CCCOC1NO + hydrogen atom ([H])	96.8
C-H	CC(C)(C)C1CC[CH]OC1NO + hydrogen atom ([H])	95.6
C-H	CC(C)(C)C1CCCO[C]1NO + hydrogen atom ([H])	94.5
C-C	methyl radical ([CH3]) + C[C](C)C1CCCOC1NO	84.7
C-C	tert-butyl radical (C[C](C)C) + ONC1[CH]CCCO1	83.4
N-H	CC(C)(C)C1CCCOC1[N]O + hydrogen atom ([H])	83.0
O-H	CC(C)(C)C1CCCOC1N[O] + hydrogen atom ([H])	77.1
C-N	CC(C)(C)C1[CH]OCCC1 + [NH]O	69.5
N-O	CC(C)(C)C1CCCOC1[NH] + hydroxyl radical ([OH])	62.8

### C=CNC(C=C)CCl

bond	radicals formed	bond dissociation enthalpy (kcal/mol)
C-H	[CH]=CNC(C=C)CCl + hydrogen atom ([H])	112.5
C-H	[CH]=CC(CCl)NC=C + hydrogen atom ([H])	111.4
C-H	C=[C]C(CCl)NC=C + hydrogen atom ([H])	108.8
C-H	C=[C]NC(C=C)CCl + hydrogen atom ([H])	108.3
C-N	vinyl radical ([CH]=C) + C=CC([NH])CCl	100.6
C-H	C=CNC([CH]Cl)C=C + hydrogen atom ([H])	99.0
C-C	C=CN[CH]CCl + vinyl radical ([CH]=C)	89.4
N-H	C=C[N]C(C=C)CCl + hydrogen atom ([H])	86.7
C-Cl	[CH2]C(C=C)NC=C + chlorine atom ([Cl])	86.2
C-H	C=CN[C](C=C)CCl + hydrogen atom ([H])	79.9
C-C	C=C[CH]NC=C + [CH2]Cl	67.0
C-N	C=C[NH] + C=C[CH]CCl	58.7

### CSC1CCC(=O)C(C(F)(F)F)C1

bond	radicals formed	bond dissociation enthalpy (kcal/mol)
C-F	CSC1CCC(=O)C([C](F)F)C1 + fluorine atom ([F])	126.7
C-H	CSC1[CH]C(C(F)(F)F)C(=O)CC1 + hydrogen atom ([H])	98.4
C-H	CSC1[CH]CC(=O)C(C(F)(F)F)C1 + hydrogen atom ([H])	98.1
C-H	CSC1CCC(=O)[C](C(F)(F)F)C1 + hydrogen atom ([H])	94.7
C-H	[CH2]SC1CCC(=O)C(C(F)(F)F)C1 + hydrogen atom ([H])	94.0
C-H	CS[C]1CCC(=O)C(C(F)(F)F)C1 + hydrogen atom ([H])	92.8
C-H	CSC1C[CH]C(=O)C(C(F)(F)F)C1 + hydrogen atom ([H])	92.1
C-C	CSC1C[CH]C(=O)CC1 + F[C](F)F	89.1
C-S	methyl radical ([CH3]) + O=C1CCC([S])CC1C(F)(F)F	74.6
C-S	C[S] + O=C1CC[CH]CC1C(F)(F)F	72.9

### COC1CCCC1F

bond	radicals formed	bond dissociation enthalpy (kcal/mol)
C-F	COC1[CH]CCC1 + fluorine atom ([F])	113.0
C-H	COC1CCC[C]1F + hydrogen atom ([H])	98.9
C-H	COC1CC[CH]C1F + hydrogen atom ([H])	98.0
C-H	COC1[CH]CCC1F + hydrogen atom ([H])	97.6
C-H	COC1C[CH]CC1F + hydrogen atom ([H])	97.3
C-H	[CH2]OC1CCCC1F + hydrogen atom ([H])	95.7
C-H	CO[C]1CCCC1F + hydrogen atom ([H])	92.8
C-O	methoxy radical (C[O]) + FC1[CH]CCC1	83.8
C-O	methyl radical ([CH3]) + [O]C1CCCC1F	83.1